Bonds broken and formed, calculated (gas phase, 298.15 K, bond dissociation enthalpies in kJ/mol, ±2 kJ/mol)

CCCOC(=O)NCF + O (water) -> CO (methanol) + CCOC(=O)NCF
Broken: C-C in CCCOC(=O)NCF 379.7, O-H in O (water) 496.4
Formed: C-O in CO (methanol) 384.1, C-H in CCOC(=O)NCF 435.0
ΔH = 876.1 - 819.1 = 57.0 kJ/mol

CCCc1ccncc1 + OO (hydrogen peroxide) -> CCCc1ccnc(O)c1 + O (water)
Broken: C-H in CCCc1ccncc1 448.6, O-O in OO (hydrogen peroxide) 209.5
Formed: C-O in CCCc1ccnc(O)c1 481.4, H-O in O (water) 496.4
ΔH = 658.1 - 977.8 = -319.7 kJ/mol